Bonds broken and formed, computed (isolated molecules, 298.15 K, bond dissociation enthalpies in kJ/mol, from a machine-learned potential, ±1.8 kJ/mol):

CC(=O)C(C)C + hydrogen chloride, Cl -> CC(C)C(=O)Cl + methane, C: ΔH -10.9 kJ/mol
  broken: C-C in CC(=O)C(C)C 350.3, Cl-H in hydrogen chloride, Cl 431.1
  formed: C-Cl in CC(C)C(=O)Cl 354.3, C-H in methane, C 438.0